## Reaction energies (calculated, gas phase, 298.15 K, ±0.6 kcal/mol)

reaction,type,heat of reaction (kcal/mol)
CCOCN(C)C + C (methane) → CC (ethane) + COCN(C)C,exchange of groups with methane,5.8
CCOCN(C)C + ClCl (chlorine) → CCOCN(C)CCl + Cl (hydrogen chloride),chlorination of a saturated carbon,-33.7
CCOCN(C)C + ClCl (chlorine) → CCOC(Cl)N(C)C + Cl (hydrogen chloride),chlorination of a saturated carbon,-36.3
CCOCOC + ClCl (chlorine) → CCOCOCCl + Cl (hydrogen chloride),chlorination of a saturated carbon,-30.9
CCOCOC + ClCl (chlorine) → COCOCCCl + Cl (hydrogen chloride),chlorination of a saturated carbon,-27.5
CCOCOC + C (methane) → CC (ethane) + COCOC,exchange of groups with methane,5.7
CCOCOC(F)(F)F + C (methane) → CC (ethane) + COCOC(F)(F)F,exchange of groups with methane,5.9
CCOCOC(F)(F)F + ClCl (chlorine) → FC(F)(F)OCOCCCl + Cl (hydrogen chloride),chlorination of a saturated carbon,-26.8
CCOCOC(F)(F)F + ClCl (chlorine) → CC(Cl)OCOC(F)(F)F + Cl (hydrogen chloride),chlorination of a saturated carbon,-33.4
CCOCS(C)(=O)=O + ClCl (chlorine) → CCOC(Cl)S(C)(=O)=O + Cl (hydrogen chloride),chlorination of a saturated carbon,-27.1
CCOCS(C)(=O)=O + ClCl (chlorine) → CS(=O)(=O)COCCCl + Cl (hydrogen chloride),chlorination of a saturated carbon,-26.7
CCOCS(C)(=O)=O + C (methane) → CC (ethane) + COCS(C)(=O)=O,exchange of groups with methane,6.0